Reaction thermochemistry (computed, gas phase, 298.15 K, from a machine-learned potential, ±3 kJ/mol)

reaction: reaction enthalpy (kJ/mol) | Gibbs energy of reaction (kJ/mol) | log10 K
Nc1ccc(Cl)cc1 + O[N+](=O)[O-] -> Nc1ccc(Cl)cc1[N+](=O)[O-] + O: -130 | -123 | 21.6
Nc1ccc(Cl)cc1 + ClCl -> Nc1ccc(Cl)cc1Cl + Cl: -125 | -122 | 21.4
Nc1ccc(Cl)cc1 + O[N+](=O)[O-] -> Nc1ccc(Cl)c([N+](=O)[O-])c1 + O: -100 | -94 | 16.5
Nc1ccc(Cl)cc1 + ClCl -> Nc1ccc(Cl)c(Cl)c1 + Cl: -115 | -113 | 19.7